Bonds broken and formed (calculated, gas phase, 298.15 K, bond dissociation enthalpies in kcal/mol, ±0.5 kcal/mol):

CC(C)C(C)(C)CC=O + chlorine, ClCl -> CC(Cl)C(C)(C)CC=O + chloromethane, CCl: ΔH -25.0 kcal/mol
  broken: C-C in CC(C)C(C)(C)CC=O 86.3, Cl-Cl in chlorine, ClCl 57.8
  formed: C-Cl in CC(Cl)C(C)(C)CC=O 85.5, C-Cl in chloromethane, CCl 83.6

O=C1CCCCC1Cl + chloromethane, CCl -> methane, C + O=C1CCCCC1(Cl)Cl: ΔH -1.9 kcal/mol
  broken: H-C in O=C1CCCCC1Cl 88.0, C-Cl in chloromethane, CCl 83.6
  formed: H-C in methane, C 104.7, C-Cl in O=C1CCCCC1(Cl)Cl 68.8